Conformers, computed (gas phase, atoms numbered as in the SMILES, hydrogens last, ±0.1 kcal/mol):

**C=C[C@H](C=O)/C=C\N**

conformer: shape, ΔE (kcal/mol)
1: C1-C2-C3-C4 -118°; C2-C3-C4-O5 143°; C2-C3-C6-C7 -169°; C6-C7-N8-H16 -28°; hydrogen bond N8-H···O5 2.11 Å, 0.00
2: C1-C2-C3-C4 -23°; C2-C3-C4-O5 141°; C2-C3-C6-C7 -166°; C6-C7-N8-H16 -28°; hydrogen bond N8-H···O5 2.13 Å, 0.51
3: C1-C2-C3-C4 130°; C2-C3-C4-O5 -26°; C2-C3-C6-C7 63°; C6-C7-N8-H16 18°; hydrogen bond N8-H···O5 2.19 Å, 0.76
4: C1-C2-C3-C4 -120°; C2-C3-C4-O5 -29°; C2-C3-C6-C7 62°; C6-C7-N8-H16 161°; hydrogen bond N8-H···O5 2.06 Å, 1.37
5: C1-C2-C3-C4 139°; C2-C3-C4-O5 -4°; C2-C3-C6-C7 -123°; C6-C7-N8-H16 153°, 2.99

**CP(C)[C@H](CCO)c1ccccc1**

1: C1-P2-C4-C5 -172°; P2-C4-C5-C6 178°; C4-C5-C6-O7 -61°; C5-C6-O7-H25 175°; P2-C4-C8-C9 -119°, 0.00
2: C1-P2-C4-C5 -172°; P2-C4-C5-C6 175°; C4-C5-C6-O7 78°; C5-C6-O7-H25 -60°; P2-C4-C8-C9 -119°, 0.57
3: C1-P2-C4-C5 78°; P2-C4-C5-C6 170°; C4-C5-C6-O7 -60°; C5-C6-O7-H25 175°; P2-C4-C8-C9 -96°, 0.78
4: C1-P2-C4-C5 77°; P2-C4-C5-C6 169°; C4-C5-C6-O7 179°; C5-C6-O7-H25 61°; P2-C4-C8-C9 -94°, 1.38
5: C1-P2-C4-C5 80°; P2-C4-C5-C6 70°; C4-C5-C6-O7 62°; C5-C6-O7-H25 -174°; P2-C4-C8-C9 87°, 1.48

**CC(=O)[C@H]1N[C@H]1c1ccc(N)cc1**

1: C1-C2-C4-N5 179°; N5-C6-C7-C8 7°; C9-C10-N11-H22 -155°; hydrogen bond N5-H···O3 2.29 Å, 0.00
2: C1-C2-C4-N5 178°; N5-C6-C7-C8 2°; C9-C10-N11-H22 156°; hydrogen bond N5-H···O3 2.29 Å, 0.01
3: C1-C2-C4-N5 -5°; N5-C6-C7-C8 -35°; C9-C10-N11-H22 -27°, 0.55
4: C1-C2-C4-N5 -165°; N5-C6-C7-C8 8°; C9-C10-N11-H22 -26°, 2.65

**CC(=O)[C@H]1N[C@@H]1c1ccc(N)cc1**

1: C1-C2-C4-N5 166°; N5-C6-C7-C8 169°; C9-C10-N11-H22 -156°; hydrogen bond N5-H···O3 2.27 Å, 0.00
2: C1-C2-C4-N5 164°; N5-C6-C7-C8 168°; C9-C10-N11-H22 26°; hydrogen bond N5-H···O3 2.29 Å, 0.09
3: C1-C2-C4-N5 -16°; N5-C6-C7-C8 -107°; C9-C10-N11-H22 -25°, 4.08

**C[C@]1(CN)SCN[C@H]1CO**

1: C1-C2-C3-N4 180°; C2-C3-N4-H16 175°; N7-C8-C9-O10 46°; C8-C9-O10-H24 44°; hydrogen bond O10-H···N4 1.83 Å, 0.00
2: C1-C2-C3-N4 -178°; C2-C3-N4-H16 71°; N7-C8-C9-O10 -64°; C8-C9-O10-H24 45°; hydrogen bond N7-H···N4 2.26 Å, 0.82
3: C1-C2-C3-N4 48°; C2-C3-N4-H16 -78°; N7-C8-C9-O10 -180°; C8-C9-O10-H24 -77°; hydrogen bond O10-H···N4 1.91 Å, 2.06
4: C1-C2-C3-N4 -67°; C2-C3-N4-H16 62°; N7-C8-C9-O10 -64°; C8-C9-O10-H24 45°, 3.77

**C[C@]1(CN)SCN[C@@H]1CO**

1: C1-C2-C3-N4 -178°; C2-C3-N4-H16 -170°; N7-C8-C9-O10 52°; C8-C9-O10-H24 -36°; hydrogen bond N7-H···N4 2.24 Å; hydrogen bond O10-H···N7 2.14 Å, 0.00
2: C1-C2-C3-N4 -64°; C2-C3-N4-H16 172°; N7-C8-C9-O10 53°; C8-C9-O10-H24 -38°; hydrogen bond O10-H···N7 2.17 Å, 2.45
3: C1-C2-C3-N4 54°; C2-C3-N4-H16 -77°; N7-C8-C9-O10 168°; C8-C9-O10-H24 51°; hydrogen bond O10-H···N4 1.86 Å, 3.32
4: C1-C2-C3-N4 57°; C2-C3-N4-H16 59°; N7-C8-C9-O10 54°; C8-C9-O10-H24 -39°; hydrogen bond O10-H···N7 2.18 Å, 3.41
5: C1-C2-C3-N4 180°; C2-C3-N4-H16 -172°; N7-C8-C9-O10 -65°; C8-C9-O10-H24 170°, 4.67